Vibrations, computed (isolated molecules, harmonic)

**O=CCS(=O)(=O)NC[N+](=O)[O-], C3H6N2O5S**

Frequencies (harmonic, cm-1): 44, 53, 81, 124, 157, 173, 244, 274, 308, 346, 370, 483, 489, 541, 554, 610, 697, 702, 713, 782, 862, 893, 938, 1009, 1060, 1191, 1207, 1211, 1293, 1319, 1359, 1408, 1412, 1414, 1425, 1467, 1491, 1629, 1779, 2974, 3069, 3120, 3132, 3190, 3562
Zero-point energy: 73.1 kcal/mol
Entropy at 298.15 K (vibrations below 60 cm^-1 counted as 60): 437.9 J/(mol K)
Rotational constants (GHz): 1.499, 0.811, 0.642

**O=CCS(=O)(=O)NCc1ccccc1, C9H11NO3S**

Frequencies (harmonic, cm-1): 40, 54, 61, 98, 108, 158, 195, 209, 245, 316, 336, 350, 410, 445, 481, 488, 513, 600, 615, 627, 690, 713, 724, 759, 785, 830, 862, 867, 936, 939, 992, 994, 1002, 1010, 1019, 1049, 1086, 1112, 1174, 1187, 1201, 1205, 1238, 1255, 1312, 1334, 1362, 1384, 1403, 1414, 1426, 1472, 1485, 1495, 1534, 1633, 1653, 1774, 2960, 3052, 3078, 3111, 3140, 3171, 3182, 3190, 3199, 3209, 3542
Zero-point energy: 122.2 kcal/mol
Entropy at 298.15 K (vibrations below 60 cm^-1 counted as 60): 478.2 J/(mol K)
Rotational constants (GHz): 1.070, 0.506, 0.439

**O=S(=O)(CBr)NCC1CC1, C5H10BrNO2S**

Frequencies (harmonic, cm-1): 23, 50, 88, 110, 139, 172, 226, 286, 326, 330, 398, 479, 511, 541, 617, 679, 773, 784, 819, 838, 847, 906, 924, 975, 1045, 1054, 1084, 1107, 1113, 1141, 1184, 1190, 1204, 1226, 1234, 1286, 1352, 1398, 1432, 1438, 1464, 1475, 1513, 1522, 2992, 3108, 3112, 3141, 3151, 3181, 3189, 3232, 3246, 3563
Zero-point energy: 99.0 kcal/mol
Entropy at 298.15 K (vibrations below 60 cm^-1 counted as 60): 446.2 J/(mol K)
Rotational constants (GHz): 0.983, 0.556, 0.400

**O=S(=O)(CBr)NCCc1ccccc1, C9H12BrNO2S**

Frequencies (harmonic, cm-1): 23, 34, 38, 58, 101, 116, 139, 213, 269, 294, 308, 357, 384, 413, 460, 462, 500, 538, 578, 591, 628, 688, 714, 747, 768, 789, 826, 862, 864, 927, 946, 983, 992, 1008, 1019, 1043, 1050, 1108, 1115, 1129, 1173, 1179, 1201, 1209, 1233, 1237, 1263, 1332, 1362, 1372, 1389, 1396, 1431, 1464, 1487, 1490, 1496, 1534, 1632, 1654, 3051, 3065, 3110, 3110, 3140, 3167, 3172, 3187, 3194, 3197, 3208, 3557
Zero-point energy: 128.3 kcal/mol
Entropy at 298.15 K (vibrations below 60 cm^-1 counted as 60): 502.6 J/(mol K)
Rotational constants (GHz): 1.097, 0.212, 0.195

**O=S(=O)(CC1CC1)NCCc1ccccc1, C12H17NO2S**

Frequencies (harmonic, cm-1): 23, 27, 39, 51, 80, 112, 121, 144, 214, 273, 282, 312, 334, 355, 379, 413, 422, 462, 485, 502, 561, 590, 607, 628, 715, 741, 767, 776, 789, 810, 842, 852, 865, 894, 924, 939, 952, 981, 992, 1006, 1008, 1019, 1043, 1050, 1056, 1080, 1108, 1117, 1127, 1144, 1173, 1174, 1201, 1203, 1209, 1226, 1234, 1257, 1259, 1293, 1332, 1362, 1370, 1380, 1392, 1417, 1452, 1460, 1479, 1487, 1488, 1496, 1520, 1534, 1631, 1654, 3050, 3055, 3060, 3112, 3124, 3126, 3147, 3154, 3167, 3172, 3177, 3186, 3197, 3208, 3234, 3248, 3550
Zero-point energy: 173.9 kcal/mol
Entropy at 298.15 K (vibrations below 60 cm^-1 counted as 60): 526.1 J/(mol K)
Rotational constants (GHz): 1.172, 0.240, 0.220

**O=S(=O)(CCO)NCBr, C3H8BrNO3S**

Frequencies (harmonic, cm-1): 36, 61, 93, 165, 188, 248, 258, 305, 371, 439, 475, 497, 512, 526, 548, 595, 718, 805, 868, 945, 959, 1049, 1106, 1143, 1180, 1204, 1223, 1234, 1290, 1335, 1383, 1404, 1434, 1449, 1463, 1493, 1519, 3004, 3071, 3108, 3133, 3137, 3214, 3608, 3778
Zero-point energy: 80.9 kcal/mol
Entropy at 298.15 K (vibrations below 60 cm^-1 counted as 60): 426.8 J/(mol K)
Rotational constants (GHz): 1.525, 0.582, 0.474